Vibrations of C=C[C@@H](OC(=O)CC(C)=O)C1CCC1, C11H16O3, computed (isolated molecules, harmonic):

Harmonic vibrations (cm^-1): 21, 37, 41, 47, 62, 91, 108, 139, 158, 182, 194, 310, 311, 324, 368, 432, 452, 468, 488, 520, 633, 644, 712, 754, 785, 816, 822, 878, 911, 931, 938, 949, 962, 968, 997, 1007, 1016, 1033, 1054, 1064, 1106, 1167, 1173, 1208, 1211, 1227, 1248, 1260, 1263, 1274, 1280, 1290, 1308, 1320, 1330, 1361, 1403, 1408, 1460, 1468, 1470, 1484, 1485, 1491, 1518, 1693, 1773, 1794, 3041, 3055, 3056, 3063, 3072, 3078, 3088, 3112, 3120, 3126, 3138, 3145, 3156, 3157, 3169, 3241
Zero-point energy: 158.6 kcal/mol
Entropy at 298.15 K (vibrations below 60 cm^-1 counted as 60): 525.8 J/(mol K)
Rotational constants (GHz): 1.207, 0.367, 0.327